Tautomeric equilibria (calculated, isolated molecules, 298.15 K, ±0.4 to 1 kcal/mol)

tautomer A: tautomer B, ΔH (A to B) (kcal/mol), ΔG (A to B) (kcal/mol)
N#Cc1cccc2cc(CC(Cc3ccccc3)C(=O)O)ccc12: N#Cc1cccc2cc(CC(Cc3ccccc3)=C(O)O)ccc12, 23.2, 23.4
COCC(C)OC(C)=O: C=C(O)OC(C)COC, 25.0, 26.3